Conformers of N#Cc1ccc(C[C@](N)(O)CO)cc1 (computed, gas phase, atoms numbered as in the SMILES, hydrogens last, ±0.1 kcal/mol):

conformer	shape	ΔE (kcal/mol)
1	C5-C6-C7-C8 -90°; C6-C7-C8-N9 180°; C7-C8-N9-H19 -169°; C7-C8-O10-H21 -59°; C7-C8-C11-O12 -56°	0.00
2	C5-C6-C7-C8 -99°; C6-C7-C8-N9 55°; C7-C8-N9-H19 173°; C7-C8-O10-H21 -167°; C7-C8-C11-O12 175°; hydrogen bond O10-H···O12 2.23 Å	0.62
3	C5-C6-C7-C8 -87°; C6-C7-C8-N9 -63°; C7-C8-N9-H19 54°; C7-C8-O10-H21 71°; C7-C8-C11-O12 57°	0.65
4	C5-C6-C7-C8 -78°; C6-C7-C8-N9 -175°; C7-C8-N9-H19 -53°; C7-C8-O10-H21 -98°; C7-C8-C11-O12 83°; hydrogen bond O10-H···O12 2.05 Å	0.95